Vibrations (calculated, gas phase, harmonic):

**SCCc1ccccc1, C8H10S**

Frequencies (harmonic, cm-1): 40, 72, 151, 222, 259, 356, 375, 411, 496, 566, 629, 680, 711, 741, 766, 819, 860, 923, 953, 988, 999, 1006, 1020, 1038, 1051, 1099, 1165, 1176, 1200, 1231, 1243, 1315, 1338, 1359, 1373, 1474, 1484, 1490, 1534, 1633, 1655, 2700, 3035, 3062, 3095, 3118, 3167, 3177, 3188, 3197, 3208
Zero-point energy: 412 kJ/mol
Entropy at 298.15 K (vibrations below 60 cm^-1 counted as 60): 387.0 J/(mol K)
Rotational constants (GHz): 2.715, 0.836, 0.761

**SCCc1ccco1, C6H8OS**

Frequencies (harmonic, cm-1): 42, 77, 158, 224, 256, 358, 432, 610, 625, 679, 694, 748, 790, 823, 878, 899, 929, 946, 1007, 1025, 1041, 1103, 1156, 1185, 1242, 1245, 1278, 1333, 1366, 1425, 1471, 1479, 1552, 1646, 2697, 3042, 3070, 3109, 3128, 3259, 3269, 3293
Zero-point energy: 332 kJ/mol
Entropy at 298.15 K (vibrations below 60 cm^-1 counted as 60): 373.5 J/(mol K)
Rotational constants (GHz): 3.575, 1.036, 0.958

**[N-]=[N+]=NC(=O)CCBr, C3H4BrN3O**

Frequencies (harmonic, cm-1): 49, 64, 94, 133, 176, 225, 392, 508, 545, 599, 646, 769, 778, 928, 988, 1068, 1119, 1152, 1215, 1259, 1303, 1387, 1467, 1497, 1767, 2215, 3065, 3108, 3121, 3188
Zero-point energy: 208 kJ/mol
Entropy at 298.15 K (vibrations below 60 cm^-1 counted as 60): 397.0 J/(mol K)
Rotational constants (GHz): 8.566, 0.405, 0.388